Molecules in contact (calculated, isolated molecules, best geometry found, against the relaxed molecules far apart, ±0.004 eV)

pair                                           interaction energy (eV)
C[S@@](=O)[C@@H]1CO1 with dimethylamine (CNC)  -0.269